Computed bonds broken and formed (isolated molecules, 298.15 K, bond dissociation enthalpies in kJ/mol, ±2 kJ/mol):

CC(=O)COC(=O)C(N)NC(C)=O + C → CC + CC(=O)COC(=O)C(N)NC=O: ΔH 34.0 kJ/mol
  broken: C-C in CC(=O)COC(=O)C(N)NC(C)=O 373.5, C-H in C 438.0
  formed: C-C in CC 376.5, C-H in CC(=O)COC(=O)C(N)NC=O 401.0